Conformers of O=C(O)[C@H](Cc1ccc(F)cc1)C(F)F, computed (isolated molecules, atoms numbered as in the SMILES, hydrogens last, from a machine-learned potential, ±0.1 kcal/mol)

conformer: shape, energy above the lowest (kcal/mol)
1: O1-C2-O3-H16 1°; O1-C2-C4-C5 108°; C2-C4-C5-C6 -61°; C4-C5-C6-C7 -92°; C2-C4-C13-F14 175°, 0.00
2: O1-C2-O3-H16 -1°; O1-C2-C4-C5 -66°; C2-C4-C5-C6 -63°; C4-C5-C6-C7 -91°; C2-C4-C13-F14 -66°, 0.28
3: O1-C2-O3-H16 0°; O1-C2-C4-C5 -165°; C2-C4-C5-C6 72°; C4-C5-C6-C7 -104°; C2-C4-C13-F14 71°, 1.20
4: O1-C2-O3-H16 0°; O1-C2-C4-C5 81°; C2-C4-C5-C6 165°; C4-C5-C6-C7 -68°; C2-C4-C13-F14 180°, 1.88
5: O1-C2-O3-H16 2°; O1-C2-C4-C5 -20°; C2-C4-C5-C6 -70°; C4-C5-C6-C7 88°; C2-C4-C13-F14 60°, 2.01